## Tautomers, calculated (gas phase, 298.15 K, machine-learned potential, ±2 kJ/mol)

| tautomer A | tautomer B | ΔH (A to B) (kJ/mol) | ΔG (A to B) (kJ/mol) | B at equilibrium (%) |
| --- | --- | --- | --- | --- |
| OC(=CCc1ccccc1)CCc1ccccc1 | O=C(CCc1ccccc1)CCc1ccccc1 | -50 | -51 | >99 |
| O=[N+]([O-])N=C(S)NC(F)(F)F | O=[N+]([O-])NC(=S)NC(F)(F)F | -22 | -23 | >99 |
| O=[N+]([O-])NC(S)=NC(F)(F)F | O=[N+]([O-])NC(=S)NC(F)(F)F | -34 | -35 | >99 |